# Bond dissociation enthalpy by substituent (computed, gas phase, 298.15 K, ±0.6 kcal/mol)

| substituent | molecule | product | bond dissociation enthalpy (kcal/mol) |
| --- | --- | --- | --- |
| 4-aminophenyl | COC(=O)CC(=O)OC(=O)Cc1ccc(N)cc1 | COC(=O)CC(=O)O[C]=O + [CH2]c1ccc(N)cc1 | 79.6 |
| formyl | COC(=O)CC(=O)OC(=O)CC=O | COC(=O)CC(=O)O[C]=O + [CH2]C=O | 82.5 |
| methylthio | COC(=O)CC(=O)OC(=O)CSC | COC(=O)CC(=O)O[C]=O + [CH2]SC | 82.7 |
| methoxy | COCC(=O)OC(=O)CC(=O)OC | [CH2]OC + COC(=O)CC(=O)O[C]=O | 86.4 |
| ethyl | CCCC(=O)OC(=O)CC(=O)OC | [CH2]CC + COC(=O)CC(=O)O[C]=O | 92.9 |
| H | COC(=O)CC(=O)OC(C)=O | COC(=O)CC(=O)O[C]=O + [CH3] | 93.0 |

| substituent | molecule | product | bond dissociation enthalpy (kcal/mol) |
| --- | --- | --- | --- |
| trimethylsilyl | Cc1ncccc1[Si](C)(C)C | Cc1n[c]ccc1[Si](C)(C)C + [H] | 106.6 |
| acetyl | CC(=O)c1cccnc1C | CC(=O)c1cc[c]nc1C + [H] | 106.9 |
| carboxy | Cc1ncccc1C(=O)O | Cc1n[c]ccc1C(=O)O + [H] | 107.0 |
| isopropyl | Cc1ncccc1C(C)C | Cc1n[c]ccc1C(C)C + [H] | 107.0 |
| hydroxymethyl | Cc1ncccc1CO | Cc1n[c]ccc1CO + [H] | 107.3 |
| vinyl | C=Cc1cccnc1C | C=Cc1cc[c]nc1C + [H] | 107.3 |
| methyl | Cc1cccnc1C | Cc1cc[c]nc1C + [H] | 107.4 |
| mercapto | Cc1ncccc1S | Cc1n[c]ccc1S + [H] | 107.6 |
| cyano | Cc1ncccc1C#N | Cc1n[c]ccc1C#N + [H] | 107.7 |
| bromo | Cc1ncccc1Br | Cc1n[c]ccc1Br + [H] | 107.7 |
| chloro | Cc1ncccc1Cl | Cc1n[c]ccc1Cl + [H] | 107.9 |
| fluoro | Cc1ncccc1F | Cc1n[c]ccc1F + [H] | 108.3 |

| substituent | molecule | product | bond dissociation enthalpy (kcal/mol) |
| --- | --- | --- | --- |
| acetoxy | CC(=O)Oc1cccc(NCS(C)(=O)=O)c1 | CC(=O)Oc1c[c]cc(NCS(C)(=O)=O)c1 + [H] | 110.5 |
| aminomethyl | CS(=O)(=O)CNc1cccc(CN)c1 | CS(=O)(=O)CNc1c[c]cc(CN)c1 + [H] | 112.0 |
| tert-butyl | CC(C)(C)c1cccc(NCS(C)(=O)=O)c1 | CC(C)(C)c1c[c]cc(NCS(C)(=O)=O)c1 + [H] | 112.4 |
| cyclopropyl | CS(=O)(=O)CNc1cccc(C2CC2)c1 | CS(=O)(=O)CNc1c[c]cc(C2CC2)c1 + [H] | 112.5 |
| ethyl | CCc1cccc(NCS(C)(=O)=O)c1 | CCc1c[c]cc(NCS(C)(=O)=O)c1 + [H] | 112.6 |
| methylthio | CSc1cccc(NCS(C)(=O)=O)c1 | CSc1c[c]cc(NCS(C)(=O)=O)c1 + [H] | 112.6 |
| methoxy | COc1cccc(NCS(C)(=O)=O)c1 | COc1c[c]cc(NCS(C)(=O)=O)c1 + [H] | 112.6 |
| phenyl | CS(=O)(=O)CNc1cccc(-c2ccccc2)c1 | CS(=O)(=O)CNc1c[c]cc(-c2ccccc2)c1 + [H] | 112.7 |
| hydroxy | CS(=O)(=O)CNc1cccc(O)c1 | CS(=O)(=O)CNc1c[c]cc(O)c1 + [H] | 112.8 |
| bromo | CS(=O)(=O)CNc1cccc(Br)c1 | CS(=O)(=O)CNc1c[c]cc(Br)c1 + [H] | 112.9 |
| chloro | CS(=O)(=O)CNc1cccc(Cl)c1 | CS(=O)(=O)CNc1c[c]cc(Cl)c1 + [H] | 113.0 |
| trifluoromethyl | CS(=O)(=O)CNc1cccc(C(F)(F)F)c1 | CS(=O)(=O)CNc1c[c]cc(C(F)(F)F)c1 + [H] | 113.4 |